# Calculated geometry and vibrations of O=CCC#CCO, C5H6O2 (isolated molecules, Å, at the energy minimum)

13
C5H6O2
C -0.878 -0.546 -1.503
C -0.825 -2.057 -1.382
C 0.753 1.190 1.871
O -1.738 -2.775 -1.696
H 0.914 0.438 2.640
H 0.121 -2.465 -0.990
H 1.933 2.361 0.870
H -1.911 -0.246 -1.674
C -0.310 0.099 -0.324
H 0.048 1.925 2.268
O 2.019 1.777 1.626
C 0.171 0.566 0.680
H -0.295 -0.269 -2.386

Harmonic vibrations (cm^-1): 15, 52, 115, 123, 232, 304, 316, 456, 472, 552, 730, 820, 991, 1036, 1061, 1062, 1164, 1225, 1227, 1304, 1362, 1414, 1426, 1456, 1508, 1789, 2312, 2954, 3034, 3038, 3112, 3115, 3845
Zero-point energy: 2.704 eV
Entropy at 298.15 K (vibrations below 60 cm^-1 counted as 60): 378.8 J/(mol K)
Rotational constants (GHz): 11.524, 0.859, 0.844